Reaction energies (calculated, gas phase, 298.15 K, from a machine-learned potential, ±0.9 kcal/mol)

reaction: type | reaction enthalpy (kcal/mol) | ΔG (kcal/mol)
C#CC1CCN(O)CC1 + hydrogen ([H][H]) = C=CC1CCN(O)CC1: hydrogenation of the C#C bond to C=C | -40.3 | -31.6
C#CC1CCN(O)CC1 + methane (C) = acetylene (C#C) + CC1CCN(O)CC1: exchange of groups with methane | 6.4 | 6.5
C#CC1CCN(O)CC1 + chlorine (ClCl) = C#CC1CCN(O)C(Cl)C1 + hydrogen chloride (Cl): chlorination of a saturated carbon | -34.3 | -33.3
C#CC1CCN(O)CC1 + chlorine (ClCl) = C#CC1(Cl)CCN(O)CC1 + hydrogen chloride (Cl): chlorination of a saturated carbon | -28.6 | -27.6
C=C(C=Cc1ccncc1)c1ccncc1 + water (O) = C=C(c1ccncc1)C(O)Cc1ccncc1: addition of water to the C=C bond | -5.3 | 6.5
C=C(C=Cc1ccncc1)c1ccncc1 + hydrogen ([H][H]) = C=C(CCc1ccncc1)c1ccncc1: hydrogenation of the C=C bond | -24.4 | -15.4
C=C(C=Cc1ccncc1)c1ccncc1 + chlorine (ClCl) = C=C(C=Cc1ccncc1)c1ccnc(Cl)c1 + hydrogen chloride (Cl): chlorination of the aromatic ring | -30.7 | -29.9
C=C(C=Cc1ccncc1)c1ccncc1 + bromine (BrBr) = BrCC(Br)(C=Cc1ccncc1)c1ccncc1: addition of bromine to the C=C bond | -20.9 | -8.9
C=C(C=Cc1ccncc1)c1ccncc1 + chlorine (ClCl) = C=C(C=Cc1ccnc(Cl)c1)c1ccncc1 + hydrogen chloride (Cl): chlorination of the aromatic ring | -30.8 | -30.0
C=C(C=Cc1ccncc1)c1ccncc1 + methane (C) = C=Cc1ccncc1 + CC=Cc1ccncc1: exchange of groups with methane | 7.3 | 4.0
C=C(C=Cc1ccncc1)c1ccncc1 + ethylene (C=C) = C1=C(c2ccncc2)CCCC1c1ccncc1: Diels-Alder reaction with ethylene | -39.2 | -25.1
C=C(C=Cc1ccncc1)c1ccncc1 + hydrogen bromide (Br) = BrCC(C=Cc1ccncc1)c1ccncc1: addition of hydrogen bromide to the C=C bond | -10.0 | 0.6